Molecules heated until they break, 1.5 ps at each temperature, computed:

SMILES,first breaks at (K),bonds broken,pieces
COc1sc(C(=O)OSN[SiH3])c(NNC(C)(C)C=O)c1C=Cc1ccccc1,2500,C–C and C–O,"C17H19N2O2S, SiH4NSO and CO"
[N-]=[N+]=NSS[SiH](SSN=[N+]=[N-])[SiH](SSN=[N+]=[N-])SSN=[N+]=[N-],1800,3 N=N,Si2H2N6S8 and 3 N2
C1CC1C(C1CC1)(C1CC1)C1CC1,3200,4 C–C and C–H,C10H15 and C3H5
CPC(=O)[SiH2][SiH](C=O)C=Cc1ccccc1,3200,"C–H, C–P and 2 C–Si","C9H10OSi2, CH4P, CO (carbon monoxide) and H"